Calculated enthalpies of isomers (gas phase, 298.15 K):

**C8H14N4O2Si (±1 kJ/mol)**

isomer: relative enthalpy (kJ/mol)
C[Si](C)(C)c1nc(CO)nnc1/C=N/O: 0
C[Si](C)(C)c1nc(CO)nnc1/C=N\O: 11

**C11H11N3O2 (±3 kJ/mol)**

NC[C@H](C(=O)c1ccccc1)c1ncno1: 253
O=[N+]([O-])c1cc(CCc2ccccc2)[nH]n1: 437
CC(=O)Nc1ccc2nc(C(C)=O)[nH]c2c1: 27
CC(=O)Nc1ccc2c(C(N)=O)c[nH]c2c1: 0
CN(C)c1ccc2ccc([N+](=O)[O-])cc2n1: 381
CN(C)c1ccc2ccc([N+](=O)[O-])nc2c1: 413
CN(c1ccc(/C=N/O)cc1)c1ccno1: 452
CC(=O)Nc1c[nH]c2cc(C(N)=O)ccc12: 8
OCCc1cnc(/C=N\O)c2ncccc12: 303
CC(=O)Nc1nc2ccc(C(C)=O)cc2[nH]1: 5
CC(C)(CC#Cc1nnco1)c1ccon1: 509
COc1ccc(OCc2cccn2C#N)[nH]1: 366

**C11H22N2O3 (±3 kJ/mol)**

NC(=O)[C@H]1CCN[C@H](CC[C@H](O)CO)CC1: 74
CC(C)(C)[C@H]1[C@H](NO)CC[C@]1(C)/C(O)=N/O: 356
COC(=O)[C@H]1CC[C@@H](N)[C@@H]1C(C)(C)CNO: 231
CC(=O)NC[C@H](C(=O)NCCO)C(C)(C)C: 0

**C6H6N2O2 (±0.8 kJ/mol)**

N#CCC(=O)/N=C/[C@H]1CO1: 4
N#CCC(=O)/N=C\[C@H]1CO1: 0